Calculated reaction energies (gas phase, 298.15 K, ±3 kJ/mol)

reaction: type; reaction enthalpy (kJ/mol)
Cc1ccc(C(O)C=CO)cc1 + ClCl (chlorine) ⇌ OC=CC(O)c1ccc(CCl)cc1 + Cl (hydrogen chloride): chlorination of a saturated carbon; -113
C[Si](C)(C)c1cccc(NCc2ccccc2)c1 + O[N+](=O)[O-] (nitric acid) ⇌ C[Si](C)(C)c1cc(NCc2ccccc2)ccc1[N+](=O)[O-] + O (water): nitration of the aromatic ring with nitric acid; -135
Cc1cc(CN)oc1C#N + ClCl (chlorine) ⇌ Cc1cc(C(N)Cl)oc1C#N + Cl (hydrogen chloride): chlorination of a saturated carbon; -132
O=C(C=CCO)C1CC1 + NO (hydroxylamine) ⇌ OCC=CC(=NO)C1CC1 + O (water): oxime formation; -37